Calculated proton affinities of N#CCc1ccc(C(F)(F)F)[nH]1 (isolated molecules, 298.15 K, ±2 kJ/mol):

ion formed	atom	proton affinity (kJ/mol)
[NH+]#CCc1ccc(C(F)(F)F)[nH]1	N	773.2